Calculated reaction enthalpies from bond strengths (gas phase, 298.15 K, bond dissociation enthalpies in kJ/mol, machine-learned potential, ±2 kJ/mol):

C=CCC#CCC1CC1 + hydrogen chloride (Cl) → chloromethylcyclopropane (ClCC1CC1) + allylacetylene (C#CCC=C); broken C-C in C=CCC#CCC1CC1 511.0, Cl-H in hydrogen chloride (Cl) 431.1; formed C-Cl in chloromethylcyclopropane (ClCC1CC1) 344.1, C-H in allylacetylene (C#CCC=C) 558.0; ΔH 942.1 - 902.1 = 40.0 kJ/mol